## Conformers, calculated (gas phase, atoms numbered as in the SMILES, hydrogens last, ±0.4 kJ/mol)

### O=C(NS(=O)(=O)c1nnon1)[C@@H]1CC[C@H]2CCCC[C@H]2C1

conformer: shape, energy above the lowest (kJ/mol)
- 1: O1-C2-N3-S4 0°; C2-N3-S4-O5 -58°; N3-S4-C7-N8 41°; O1-C2-C12-C13 91°, 0.00
- 2: O1-C2-N3-S4 0°; C2-N3-S4-O5 -166°; N3-S4-C7-N8 -43°; O1-C2-C12-C13 22°, 0.98
- 3: O1-C2-N3-S4 3°; C2-N3-S4-O5 -61°; N3-S4-C7-N8 40°; O1-C2-C12-C13 61°, 1.51
- 4: O1-C2-N3-S4 167°; C2-N3-S4-O5 -176°; N3-S4-C7-N8 -3°; O1-C2-C12-C13 89°, 2.59
- 5: O1-C2-N3-S4 162°; C2-N3-S4-O5 -177°; N3-S4-C7-N8 -179°; O1-C2-C12-C13 97°, 7.37

### NC(=O)n1cnc([C@@H](O)NCc2ncn[nH]2)n1

- 1: H18-N1-C2-O3 -1°; N1-C2-N4-C5 -180°; N6-C7-C8-O9 -32°; C7-C8-O9-H22 27°; C7-C8-N10-C11 167°; hydrogen bond O9-H···N6 2.13 Å; hydrogen bond N16-H···O9 1.96 Å, 0.00
- 2: H18-N1-C2-O3 -1°; N1-C2-N4-C5 180°; N6-C7-C8-O9 -5°; C7-C8-O9-H22 7°; C7-C8-N10-C11 -67°; hydrogen bond O9-H···N6 2.07 Å, 4.46
- 3: H18-N1-C2-O3 0°; N1-C2-N4-C5 180°; N6-C7-C8-O9 152°; C7-C8-O9-H22 25°; C7-C8-N10-C11 166°; hydrogen bond O9-H···N17 2.17 Å; hydrogen bond N16-H···O9 1.97 Å, 7.41
- 4: H18-N1-C2-O3 172°; N1-C2-N4-C5 175°; N6-C7-C8-O9 -46°; C7-C8-O9-H22 59°; C7-C8-N10-C11 58°; hydrogen bond N16-H···N17 2.16 Å, 7.54
- 5: H18-N1-C2-O3 177°; N1-C2-N4-C5 180°; N6-C7-C8-O9 146°; C7-C8-O9-H22 51°; C7-C8-N10-C11 62°, 10.01

### COC(=O)CSSCOC(F)(F)F

- 1: C1-O2-C3-O4 -1°; O2-C3-C5-S6 -145°; C3-C5-S6-S7 76°; C5-S6-S7-C8 -82°; S6-S7-C8-O9 92°, 0.00
- 2: C1-O2-C3-O4 -1°; O2-C3-C5-S6 161°; C3-C5-S6-S7 -84°; C5-S6-S7-C8 81°; S6-S7-C8-O9 -89°, 1.85
- 3: C1-O2-C3-O4 1°; O2-C3-C5-S6 -38°; C3-C5-S6-S7 -81°; C5-S6-S7-C8 90°; S6-S7-C8-O9 -82°, 4.78
- 4: C1-O2-C3-O4 -1°; O2-C3-C5-S6 155°; C3-C5-S6-S7 -61°; C5-S6-S7-C8 -87°; S6-S7-C8-O9 72°, 5.59
- 5: C1-O2-C3-O4 -2°; O2-C3-C5-S6 -78°; C3-C5-S6-S7 -70°; C5-S6-S7-C8 -89°; S6-S7-C8-O9 73°, 6.18